Computed electron affinities of radicals (gas phase, 298.15 K, machine-learned potential, ±1.9 kJ/mol)

| radical | anion | electron affinity (kJ/mol) |
| --- | --- | --- |
| CC#CC1O[C]1C#N | CC#CC1O[C-]1C#N | 190 |